Computed positions (Å) and forces (eV/Å, ±0.009), one bond to hydrogen stretched or pressed. Atoms in the order of the SMILES, hydrogens last

molecule,bond,relaxed length (Å),length (Å),"force on H, away from its neighbour (eV/Å)",energy above the relaxed shape (eV)
CO/C(C)=C/C1CC1,C1–H10,1.09,0.96,6.34,0.37
C[S@](=O)[C@@H](CN)Cc1ccco1,C7–H22,1.09,1.20,-2.58,0.16
C=C[C@H](OC/C=C/Cl)c1ccccc1,C14–H27,1.08,1.19,-2.81,0.17
COC(=N)CCO,C1–H8,1.08,1.19,-2.76,0.17
C=CC/C=C/C[Si](C)(C)C,C2–H13,1.08,1.19,-2.71,0.16
N[C@](O)(CCl)C1CC1,C8–H18,1.08,0.95,6.72,0.38

CO/C(C)=C/C1CC1:

atom x y z Fx Fy Fz
C1 1.50 1.23 -2.22 1.23 5.51 2.06
O2 1.81 1.17 -0.84 0.06 0.05 0.18
C3 0.85 0.67 -0.02 0.04 0.01 0.01
C4 1.35 0.69 1.39 0.00 -0.04 0.00
C5 -0.36 0.25 -0.42 -0.03 0.00 0.01
C6 -1.40 -0.28 0.51 -0.01 0.04 -0.01
C7 -1.15 -1.53 1.32 0.03 -0.01 -0.03
C8 -2.09 -1.57 0.15 0.01 0.00 0.00
H9 2.38 1.63 -2.71 -0.01 0.10 0.04
H10 1.30 0.36 -2.57 -1.31 -5.77 -2.28
H11 0.65 1.90 -2.40 0.03 0.11 0.02
H12 0.61 0.29 2.07 0.00 0.00 0.00
H13 1.59 1.71 1.68 0.01 0.02 0.00
H14 2.27 0.10 1.47 -0.02 0.01 -0.01
H15 -0.63 0.32 -1.46 0.00 -0.01 -0.01
H16 -2.03 0.46 0.98 0.01 -0.02 0.00
H17 -1.57 -1.58 2.31 -0.01 0.00 0.02
H18 -0.19 -2.00 1.20 -0.01 0.01 0.01
H19 -1.75 -2.07 -0.74 0.00 0.00 0.00
H20 -3.15 -1.65 0.35 -0.01 0.00 0.00

C[S@](=O)[C@@H](CN)Cc1ccco1:

atom x y z Fx Fy Fz
C1 -3.05 0.61 -1.46 0.01 0.00 -0.01
S2 -2.53 0.40 0.25 -0.02 0.04 0.02
O3 -2.62 1.73 0.91 0.01 -0.03 -0.02
C4 -0.75 0.08 -0.07 -0.04 -0.10 -0.02
C5 0.05 1.37 0.02 0.05 -0.02 0.04
N6 -0.42 2.37 -0.94 -0.06 -0.01 0.01
C7 -0.28 -0.95 0.97 -1.29 -1.87 -0.13
C8 1.14 -1.33 0.78 -0.07 -0.07 -0.02
C9 2.27 -1.18 1.53 -0.02 -0.02 -0.02
C10 3.34 -1.74 0.77 0.02 0.01 0.01
C11 2.79 -2.19 -0.39 -0.02 0.02 0.03
O12 1.45 -1.95 -0.40 0.00 0.01 0.00
H13 -4.08 0.94 -1.42 -0.01 0.00 0.01
H14 -2.41 1.34 -1.94 -0.01 0.00 0.00
H15 -2.98 -0.36 -1.95 0.00 0.00 0.00
H16 -0.68 -0.34 -1.07 0.00 0.01 0.00
H17 1.09 1.12 -0.21 -0.02 0.01 0.01
H18 0.02 1.72 1.05 0.00 0.00 -0.01
H19 0.30 3.07 -1.09 0.03 0.02 0.00
H20 -1.22 2.85 -0.52 0.02 -0.01 -0.02
H21 -0.39 -0.53 1.97 -0.05 -0.08 -0.01
H22 -0.97 -1.93 0.91 1.49 2.10 0.15
H23 2.32 -0.72 2.50 0.00 0.00 0.01
H24 4.38 -1.81 1.05 -0.02 0.00 0.00
H25 3.19 -2.68 -1.25 0.01 -0.01 -0.02

C=C[C@H](OC/C=C/Cl)c1ccccc1:

atom x y z Fx Fy Fz
C1 -0.48 2.76 1.26 0.05 0.01 0.00
C2 0.63 2.08 0.99 -0.04 0.03 0.02
C3 0.72 0.60 0.78 0.02 0.00 -0.03
O4 1.48 0.42 -0.40 0.01 0.00 0.02
C5 1.91 -0.92 -0.57 0.01 0.00 0.00
C6 2.60 -1.07 -1.89 -0.01 0.00 0.01
C7 2.71 -0.08 -2.76 0.00 0.02 -0.02
Cl8 3.49 -0.28 -4.29 0.00 0.00 0.01
C9 -0.63 -0.08 0.69 0.04 0.06 -0.10
C10 -1.16 -0.74 1.79 -0.01 -0.01 0.00
C11 -2.42 -1.33 1.72 0.00 0.00 0.01
C12 -3.15 -1.27 0.54 0.01 0.00 0.02
C13 -2.62 -0.61 -0.57 0.06 0.06 -0.09
C14 -1.36 -0.02 -0.49 0.95 1.19 -2.05
H15 -1.44 2.27 1.33 -0.02 -0.01 0.00
H16 -0.45 3.83 1.41 0.00 -0.01 0.00
H17 1.59 2.60 0.92 0.00 -0.01 0.00
H18 1.27 0.16 1.62 0.00 -0.01 0.01
H19 1.06 -1.60 -0.53 0.00 0.00 0.00
H20 2.60 -1.19 0.24 -0.01 0.00 -0.01
H21 3.01 -2.04 -2.12 0.00 0.00 0.00
H22 2.32 0.91 -2.59 0.01 -0.01 0.00
H23 -0.60 -0.79 2.71 0.00 0.01 -0.01
H24 -2.83 -1.83 2.58 0.00 0.00 0.00
H25 -4.13 -1.73 0.48 0.01 0.00 0.00
H26 -3.18 -0.57 -1.49 -0.01 0.00 0.00
H27 -0.90 0.54 -1.44 -1.08 -1.32 2.23

COC(=N)CCO:

atom x y z Fx Fy Fz
C1 -1.03 2.34 0.64 -2.28 0.88 0.39
O2 -1.23 0.96 0.36 -0.07 0.09 0.02
C3 -0.12 0.23 0.09 0.04 0.00 -0.01
N4 1.08 0.63 0.09 -0.02 -0.02 0.00
C5 -0.49 -1.18 -0.25 0.01 0.02 -0.01
C6 0.72 -2.11 -0.32 0.01 -0.01 0.02
O7 1.61 -1.74 -1.35 0.01 0.02 0.00
H8 -2.12 2.79 0.82 2.52 -1.04 -0.42
H9 -0.56 2.85 -0.20 -0.09 0.03 -0.01
H10 -0.43 2.47 1.54 -0.09 0.03 0.02
H11 1.18 1.61 0.32 0.01 0.02 0.01
H12 -1.20 -1.54 0.50 -0.01 0.00 0.01
H13 -1.01 -1.18 -1.20 -0.01 0.00 -0.01
H14 0.38 -3.12 -0.54 -0.01 0.00 0.00
H15 1.22 -2.12 0.65 0.00 0.00 -0.01
H16 1.91 -0.86 -1.12 0.00 -0.01 0.00

C=CC/C=C/C[Si](C)(C)C:

atom x y z Fx Fy Fz
C1 -2.61 0.16 -2.36 -0.07 0.02 -0.13
C2 -2.47 1.48 -2.40 -0.94 1.27 -1.93
C3 -1.77 2.32 -1.36 0.00 0.08 -0.06
C4 -1.35 1.57 -0.13 -0.01 -0.02 0.00
C5 -0.08 1.43 0.27 -0.02 0.00 -0.02
C6 0.37 0.66 1.46 0.01 0.00 0.02
Si7 1.26 -0.94 1.01 -0.01 -0.01 0.01
C8 1.82 -1.79 2.57 0.00 0.04 -0.01
C9 0.08 -2.05 0.06 0.00 0.02 0.01
C10 2.74 -0.54 -0.06 0.01 -0.01 0.00
H11 -3.12 -0.37 -3.15 0.01 0.00 0.02
H12 -2.22 -0.43 -1.54 0.01 0.02 0.01
H13 -2.92 2.08 -3.32 1.02 -1.37 2.10
H14 -0.90 2.80 -1.81 -0.01 -0.01 0.00
H15 -2.45 3.13 -1.07 -0.01 0.00 0.00
H16 -2.14 1.12 0.46 0.00 0.00 0.01
H17 0.70 1.89 -0.34 0.01 0.01 0.00
H18 1.05 1.26 2.07 0.00 -0.01 0.00
H19 -0.49 0.41 2.10 0.00 0.00 0.00
H20 2.33 -2.73 2.35 0.01 -0.02 0.00
H21 0.97 -2.01 3.23 -0.01 0.00 0.00
H22 2.51 -1.16 3.13 0.00 0.00 0.00
H23 -0.22 -1.59 -0.88 0.00 0.00 0.00
H24 -0.82 -2.25 0.64 0.00 0.00 0.00
H25 0.55 -3.01 -0.17 0.00 -0.01 -0.01
H26 3.43 0.13 0.45 -0.01 0.00 0.00
H27 3.28 -1.45 -0.32 0.00 0.00 0.00
H28 2.43 -0.07 -0.99 0.00 0.01 -0.01

N[C@](O)(CCl)C1CC1:

atom x y z Fx Fy Fz
N1 1.49 0.79 -0.86 0.01 -0.03 0.00
C2 0.65 0.01 0.00 0.02 0.01 -0.02
O3 0.57 0.50 1.34 -0.01 0.01 0.00
C4 1.14 -1.43 0.01 0.00 0.00 0.02
Cl5 2.78 -1.55 0.73 -0.01 0.00 0.00
C6 -0.75 0.03 -0.56 -0.02 -0.03 0.05
C7 -1.94 -0.27 0.32 0.07 -0.01 0.05
C8 -1.70 1.13 -0.18 3.94 -2.27 4.70
H9 2.45 0.78 -0.53 0.00 0.00 0.00
H10 1.17 1.75 -0.87 -0.01 0.02 0.00
H11 1.43 0.35 1.74 0.00 -0.01 0.01
H12 1.21 -1.82 -1.00 0.00 0.00 -0.01
H13 0.49 -2.04 0.62 0.00 0.00 0.00
H14 -0.80 -0.32 -1.58 0.00 0.02 0.01
H15 -2.75 -0.84 -0.11 -0.01 0.01 -0.01
H16 -1.74 -0.45 1.36 0.00 -0.01 -0.02
H17 -1.35 1.85 0.54 0.05 -0.06 0.06
H18 -2.27 1.47 -0.86 -4.04 2.36 -4.83